Distorted molecules, calculated positions (Å), displacements from the relaxed shape (Å), forces (kcal/mol/Å, ±0.2) and work on the way back, half of force times distance (kcal/mol). Atoms in the order of the SMILES, hydrogens last

**CC(C)/C=C/[C@@H]1C[C@@H]1C(F)(F)F**

atom x y z dx dy dz Fx Fy Fz work
C1 3.152 0.779 -1.226 0.088 -0.081 0.022 -33.9 185.4 -20.0 9.2
C2 1.723 1.511 -0.903 0.059 0.173 -0.038 -26.4 -410.4 -109.4 34.2
C3 0.765 1.411 -2.007 0.003 0.015 0.080 19.5 1.5 -125.9 5.0
C4 1.126 0.459 0.168 0.007 -0.027 -0.077 119.0 143.3 -90.6 -2.0
C5 0.092 -0.184 0.149 0.111 0.028 -0.069 -257.7 -124.2 -2.8 15.9
C6 -0.417 -1.005 1.385 0.053 0.039 0.034 -110.3 -28.5 -98.5 5.2
C7 -1.302 -2.348 1.170 -0.014 -0.060 0.048 -21.3 152.8 -99.2 6.8
C8 -1.936 -1.149 1.888 -0.022 -0.041 0.090 59.0 27.2 -235.7 11.8
C9 -3.020 -0.381 1.070 -0.027 -0.045 -0.052 -12.3 16.9 86.9 2.5
F10 -3.081 -0.402 -0.232 -0.126 0.025 -0.017 14.7 -18.0 -12.0 1.0
F11 -3.021 0.954 1.403 -0.081 -0.013 -0.023 7.3 -19.1 -3.9 0.1
F12 -4.201 -0.850 1.553 0.001 -0.077 0.048 -1.3 0.6 -12.0 0.3
H13 3.761 0.881 -0.349 0.035 0.049 0.033 13.3 -6.3 0.9 -0.1
H14 3.012 -0.111 -1.629 -0.004 0.035 0.038 -13.4 -95.5 -30.1 2.2
H15 3.455 1.511 -2.108 -0.052 -0.009 -0.115 10.7 -37.3 40.2 2.4
H16 1.809 2.245 -0.447 0.047 -0.109 0.019 34.5 289.2 155.5 13.5
H17 -0.205 1.819 -1.789 0.024 0.043 0.052 -10.4 0.8 3.1 0.0
H18 1.203 2.045 -2.888 0.007 -0.003 -0.044 -22.4 -17.1 29.0 0.7
H19 0.621 0.343 -2.619 -0.025 -0.061 -0.090 11.9 56.9 52.8 4.3
H20 1.620 0.490 1.009 -0.112 0.051 -0.134 68.9 -3.9 100.6 10.7
H21 -0.805 -0.134 -0.685 -0.155 0.054 -0.025 63.8 -4.3 41.6 5.6
H22 0.125 -1.224 2.164 -0.105 -0.136 -0.010 84.9 -5.1 89.2 4.6
H23 -1.639 -2.371 0.087 -0.045 0.111 -0.019 11.1 -13.0 35.3 1.3
H24 -1.215 -3.184 1.680 -0.127 -0.022 -0.042 19.8 -87.0 50.8 1.4
H25 -1.995 -1.306 2.821 0.090 -0.142 -0.042 -29.1 -5.1 154.3 4.2

Sum of the work: 140.8 kcal/mol. Energy above the relaxed shape: 135.6 kcal/mol

**C#CC/C=C/C=C\CN**

atom x y z dx dy dz Fx Fy Fz work
C1 1.349 -2.695 1.704 -0.036 0.045 -0.046 88.1 15.8 173.1 5.2
C2 0.877 -2.833 0.655 0.011 0.009 -0.012 -65.2 -16.8 -136.2 -0.4
C3 0.244 -3.000 -0.688 0.013 -0.042 -0.045 17.3 83.8 16.9 2.0
C4 -0.363 -1.606 -1.257 0.000 0.072 -0.095 66.9 -46.5 129.5 7.8
C5 -0.406 -0.455 -0.576 -0.065 0.044 -0.046 56.9 -62.9 58.7 4.6
C6 -0.923 0.685 -1.131 0.008 -0.018 -0.035 -32.8 104.6 14.3 1.3
C7 -1.001 1.953 -0.559 -0.046 0.031 -0.025 47.4 -85.7 35.2 2.9
C8 -0.365 2.311 0.812 0.009 0.003 0.024 -8.1 -3.8 -59.5 0.8
N9 0.529 3.428 0.614 -0.032 0.008 0.019 61.8 21.8 24.2 0.7
H10 1.901 -2.636 2.718 0.056 0.026 0.015 -34.1 -1.6 -58.0 1.4
H11 -0.528 -3.699 -0.616 0.020 0.023 -0.025 -28.5 -26.5 -0.5 0.6
H12 1.001 -3.347 -1.364 0.035 -0.015 -0.004 5.4 -5.4 -10.5 -0.2
H13 -0.794 -1.729 -2.116 0.047 0.024 0.017 -54.8 -9.9 -115.0 2.4
H14 0.117 -0.476 0.436 -0.020 -0.033 -0.004 -20.2 6.3 -31.4 -0.2
H15 -1.389 0.548 -2.074 0.002 -0.038 -0.002 -6.7 2.7 -20.8 0.0
H16 -1.348 2.723 -1.130 0.068 -0.012 -0.049 -25.0 46.1 -29.0 0.4
H17 0.120 1.445 1.192 0.048 0.003 -0.093 4.4 -17.7 14.4 0.6
H18 -1.132 2.658 1.444 0.045 -0.011 0.009 -22.3 3.0 23.3 0.4
H19 1.363 3.134 0.061 0.009 0.027 0.009 -24.3 4.8 8.3 0.0
H20 0.988 3.715 1.539 0.068 -0.022 0.053 -26.2 -12.1 -37.0 1.7

Sum of the work: 32.1 kcal/mol. Energy above the relaxed shape: 31.9 kcal/mol

**NC(=O)/C=C\[C@@H]1C[C@H]1C1CC1**

atom x y z dx dy dz Fx Fy Fz work
N1 -1.842 -2.287 2.861 0.073 -0.024 0.041 -118.4 22.8 -126.1 7.2
C2 -1.268 -1.678 1.805 0.008 -0.055 0.007 -14.9 55.2 -91.3 1.9
O3 -1.951 -1.299 0.731 -0.081 0.018 -0.045 60.6 -43.9 106.9 5.3
C4 0.217 -1.372 2.024 0.061 -0.019 -0.037 -62.3 -31.2 31.8 2.2
C5 1.053 -0.837 1.162 0.041 -0.025 -0.018 24.7 12.3 2.0 -0.3
C6 0.733 -0.409 -0.195 -0.007 -0.008 0.002 -32.3 -27.2 20.6 -0.2
C7 1.853 -0.284 -1.124 -0.047 0.036 0.043 59.9 -82.9 -88.9 4.8
C8 1.269 0.859 -0.624 -0.023 -0.079 0.017 4.1 162.0 2.8 6.4
C9 0.541 1.870 -1.531 0.068 0.035 -0.024 -82.9 -31.3 12.1 3.5
C10 -0.650 1.329 -2.384 0.004 0.021 -0.036 26.2 46.0 69.9 0.7
C11 -0.935 2.211 -1.070 0.015 0.058 0.070 33.8 -85.4 -23.5 3.0
H12 -2.880 -2.434 2.722 0.019 -0.004 -0.007 45.3 3.8 11.6 -0.4
H13 -1.454 -2.514 3.662 0.003 -0.046 -0.024 56.4 -26.6 98.0 0.5
H14 0.471 -1.658 3.055 -0.056 -0.051 0.009 12.8 6.5 -13.3 0.6
H15 2.084 -0.662 1.536 0.054 -0.011 0.014 -15.1 -1.0 -11.9 0.5
H16 -0.235 -0.650 -0.593 -0.015 0.038 -0.004 -2.6 -8.4 4.4 0.1
H17 2.836 -0.615 -0.854 -0.040 -0.001 -0.047 7.3 0.5 13.9 0.5
H18 1.712 -0.552 -2.190 0.028 0.032 0.002 -8.2 5.9 17.4 0.0
H19 1.858 1.472 0.071 -0.011 0.016 -0.044 -4.8 -14.7 4.3 0.2
H20 1.011 2.713 -2.006 -0.025 0.069 -0.052 17.1 -2.8 6.2 0.5
H21 -0.875 0.312 -2.256 0.024 0.054 0.033 -6.9 -25.0 -4.1 0.8
H22 -0.805 1.782 -3.326 -0.014 0.034 -0.002 -5.2 6.0 -16.5 -0.2
H23 -1.340 3.144 -1.282 -0.029 -0.015 0.012 -11.2 35.2 -0.6 0.1
H24 -1.372 1.595 -0.225 -0.018 -0.043 0.056 16.6 24.0 -25.7 1.4

Sum of the work: 39.1 kcal/mol. Energy above the relaxed shape: 39.3 kcal/mol

**C#CC/C=C/C=N\[Si](C)(C)C**

atom x y z dx dy dz Fx Fy Fz work
C1 2.227 -3.041 -0.325 0.004 0.031 0.027 -2.1 -9.7 -6.8 0.2
C2 2.611 -2.357 0.604 0.028 0.028 0.034 -21.0 -27.2 -45.0 1.4
C3 3.003 -1.506 1.678 0.004 0.028 -0.003 -25.8 -2.7 19.6 0.1
C4 2.152 -0.283 1.876 0.000 0.024 0.013 42.4 -24.9 14.1 0.2
C5 1.140 0.011 1.114 0.036 -0.020 0.008 -49.6 38.5 -13.4 1.3
C6 0.356 1.240 1.376 0.015 -0.016 0.012 -25.6 16.6 -13.9 0.4
N7 -0.683 1.689 0.725 -0.014 0.002 -0.001 52.2 -12.6 41.5 0.4
Si8 -1.439 0.969 -0.630 0.046 -0.013 0.021 -35.2 16.4 -26.8 1.2
C9 -2.885 2.140 -1.086 0.000 0.009 -0.018 17.5 -33.3 14.3 0.3
C10 -0.307 0.853 -2.097 0.016 -0.009 0.012 -36.4 36.3 -20.6 0.6
C11 -2.153 -0.686 -0.233 0.020 0.013 -0.021 -14.5 -21.8 35.6 0.7
H12 1.901 -3.712 -1.141 -0.015 -0.026 0.021 10.6 22.1 25.7 0.1
H13 2.979 -2.113 2.573 -0.006 0.004 -0.033 0.2 -1.3 12.2 0.2
H14 4.006 -1.251 1.542 -0.033 -0.018 0.007 40.0 15.6 -3.1 0.8
H15 2.468 0.349 2.688 0.028 0.006 0.005 -2.9 6.1 3.9 0.0
H16 0.812 -0.596 0.298 0.009 0.010 0.014 1.9 -10.8 -7.6 0.1
H17 0.745 1.823 2.238 0.030 -0.018 0.024 -7.0 -3.7 -9.2 0.2
H18 -3.547 2.220 -0.232 0.020 -0.011 -0.009 -6.1 0.3 2.8 0.1
H19 -2.528 3.109 -1.319 -0.021 -0.017 -0.012 9.2 23.6 -5.8 0.3
H20 -3.420 1.749 -1.937 0.035 -0.021 -0.012 -7.2 -2.8 -6.2 0.1
H21 -0.881 0.585 -3.013 -0.013 0.023 -0.007 8.8 0.0 15.0 0.1
H22 0.444 0.158 -1.920 -0.029 0.023 0.022 35.3 -29.0 1.4 0.8
H23 0.125 1.847 -2.296 -0.018 0.019 0.014 0.9 -8.5 2.4 0.1
H24 -2.798 -0.634 0.717 -0.017 0.008 0.025 22.9 -1.3 -28.0 0.5
H25 -1.364 -1.455 -0.062 0.024 -0.020 -0.021 -12.5 10.5 -0.7 0.2
H26 -2.821 -1.074 -1.008 -0.010 -0.004 0.010 3.8 3.6 -1.5 0.0

Sum of the work: 10.5 kcal/mol. Energy above the relaxed shape: 10.5 kcal/mol